# Tautomers, computed (isolated molecules, 298.15 K, from a machine-learned potential, ±2 kJ/mol)

tautomer A,tautomer B,ΔH (A to B) (kJ/mol),ΔG (A to B) (kJ/mol),B at equilibrium (%)
CC(=O)CNC(=O)OCF,C=C(O)CN=C(O)OCF,139.1,143.4,<1
CC(=O)CNC(=O)OCF,CC(=O)CN=C(O)OCF,83.2,89.8,<1
CC(=O)CNC(=O)OCF,CC(O)=CNC(=O)OCF,38.2,39.5,<1
CC(=O)CNC(=O)OCF,C=C(O)CNC(=O)OCF,47.5,54.1,<1
CC(=O)CNC(=O)OCN,CC(=O)CN=C(O)OCN,78.4,78.5,<1
CC(=O)CNC(=O)OCN,C=C(O)CN=C(O)OCN,132.9,136.1,<1
CC(=O)CNC(=O)OCN,CC(O)=CNC(=O)OCN,34.6,37.6,<1
CC(=O)CNC(=O)OCN,CC(O)=CN=C(O)OCN,99.4,100.4,<1
CC(=O)CNC(=O)OCN(C)C,C=C(O)CNC(=O)OCN(C)C,56.1,63.7,<1
CC(=O)CNC(=O)OCN(C)C,CC(O)=CN=C(O)OCN(C)C,103.0,108.8,<1
CC(=O)CNC(=O)OCN(C)C,CC(=O)CN=C(O)OCN(C)C,78.8,86.2,<1
CC(=O)CNC(=O)OCN(C)C,CC(O)=CNC(=O)OCN(C)C,43.6,48.0,<1
CC(=O)CNC(=O)OCNC(C)=O,CC(=O)CN=C(O)OCNC(C)=O,86.3,95.6,<1
CC(=O)CNC(=O)OCNC(C)=O,C=C(O)CNC(=O)OCN=C(C)O,105.9,115.8,<1
CC(=O)CNC(=O)OCNC(C)=O,C=C(O)NCOC(=O)NCC(C)=O,105.9,111.0,<1
CC(=O)CNC(=O)OCNC(C)=O,C=C(O)CN=C(O)OCN=C(C)O,200.8,208.8,<1
CC(=O)CNC(=O)OCOC(C)=O,C=C(O)CNC(=O)OCOC(C)=O,55.9,51.8,<1
CC(=O)CNC(=O)OCOC(C)=O,C=C(O)OCOC(=O)NCC(C)=O,100.6,99.0,<1
CC(=O)CNC(=O)OCOC(C)=O,C=C(O)OCOC(O)=NCC(C)=O,195.5,195.8,<1
CC(=O)CNC(=O)OCOC(C)=O,CC(=O)OCOC(=O)NC=C(C)O,31.8,30.8,<1
CC(=O)CNC(=O)OC[N+](=O)[O-],C=C(O)CN=C(O)OC=[N+]([O-])O,199.7,208.1,<1
CC(=O)CNC(=O)OC[N+](=O)[O-],C=C(O)CNC(=O)OC=[N+]([O-])O,123.2,128.5,<1
CC(=O)CNC(=O)OC[N+](=O)[O-],CC(=O)CNC(=O)OC=[N+]([O-])O,70.7,67.8,<1
CC(=O)CNC(=O)OC[N+](=O)[O-],CC(O)=CN=C(O)OC=[N+]([O-])O,179.6,182.3,<1